A distorted molecule, computed positions (Å) and forces (eV/Å, ±0.009). Atoms in the order of the SMILES, hydrogens last

# COC(=O)[C@](N)(C#N)Cc1ccncc1

Energy above the relaxed shape: 2.423 eV

C1: at (-2.808, -3.166, 0.423); force (0.494, 2.143, 3.328)
O2: at (-1.832, -2.083, 0.152); force (0.311, -7.432, -2.535)
C3: at (-2.133, -1.026, 0.658); force (3.458, 6.717, -0.079)
O4: at (-2.994, -0.672, 1.352); force (-3.631, 0.370, 2.528)
C5: at (-1.054, 0.032, 0.189); force (2.125, 0.152, 1.676)
N6: at (-1.016, 1.190, 1.105); force (-2.342, 0.987, -0.654)
C7: at (-1.316, 0.337, -1.187); force (-1.902, 2.902, -8.633)
N8: at (-1.533, 0.689, -2.374); force (1.395, -2.354, 7.568)
C9: at (0.436, -0.524, 0.254); force (-1.304, -0.572, -1.064)
C10: at (1.457, 0.507, -0.200); force (-0.862, -2.604, 2.542)
C11: at (1.879, 0.561, -1.473); force (1.058, 4.018, -1.702)
C12: at (2.804, 1.695, -1.748); force (-2.307, -5.785, -3.076)
N13: at (3.434, 2.275, -0.844); force (2.341, 3.920, 0.744)
C14: at (3.042, 2.193, 0.383); force (-0.533, -1.572, 4.567)
C15: at (2.102, 1.209, 0.809); force (1.000, 2.366, -0.719)
H16: at (-3.747, -2.774, 0.105); force (-0.721, -0.246, -0.302)
H17: at (-2.477, -4.042, -0.016); force (0.620, -1.336, -1.088)
H18: at (-2.806, -3.262, 1.570); force (-0.244, -0.088, -1.802)
H19: at (-0.549, 2.003, 0.638); force (-0.618, -1.061, 0.476)
H20: at (-2.037, 1.463, 1.254); force (1.808, -0.235, -0.098)
H21: at (0.593, -0.932, 1.240); force (0.177, 0.434, 0.532)
H22: at (0.425, -1.403, -0.381); force (0.355, -0.029, -0.427)
H23: at (1.351, 0.115, -2.285); force (-0.053, -0.540, -0.353)
H24: at (3.166, 1.758, -2.763); force (-0.057, 0.391, -0.256)
H25: at (3.570, 2.789, 1.186); force (-0.525, -0.585, -1.166)
H26: at (1.830, 1.097, 1.847); force (-0.042, 0.037, -0.009)